Computed forces (kJ/mol/Å, ±0.9) and positions (Å), distorted molecules. Atoms in the order of the SMILES, hydrogens last

**O=[N+]([O-])c1ccc(/C=C\CBr)cc1**

Energy above the relaxed shape: 130.1 kJ/mol

atom Fx Fy Fz x y z
O1 -5.7 -253.7 279.3 -3.478 -2.113 1.275
N2 246.6 72.6 -291.0 -3.515 -1.145 0.612
O3 -308.9 139.9 -101.5 -4.444 -0.773 -0.020
C4 123.8 -325.8 441.5 -2.232 -0.520 0.224
C5 -201.2 380.7 -274.8 -2.157 0.489 -0.599
C6 317.1 -157.3 99.3 -0.994 1.220 -0.718
C7 -467.4 127.2 -172.9 0.259 0.711 -0.027
C8 329.7 -219.2 41.9 1.425 1.467 -0.339
C9 -260.7 213.3 44.8 2.691 0.906 -0.479
C10 168.2 -115.7 -112.5 2.985 -0.501 -0.460
Br11 -22.4 -2.1 -38.4 3.843 -0.992 1.270
C12 388.4 145.5 -0.6 0.074 -0.392 0.827
C13 -198.7 -202.6 53.7 -1.116 -0.971 0.969
H14 132.0 -26.3 41.5 -3.126 0.811 -1.083
H15 -20.7 0.3 11.3 -0.876 2.051 -1.401
H16 -33.5 107.0 -17.3 1.378 2.514 -0.417
H17 82.4 11.1 -28.3 3.455 1.637 -0.582
H18 -106.2 26.8 126.4 3.760 -0.771 -1.261
H19 0.2 -27.0 17.0 2.098 -1.102 -0.590
H20 -117.0 7.5 -60.0 0.979 -0.705 1.421
H21 -46.2 97.7 -59.2 -1.157 -1.862 1.638

**O=[N+]([O-])/C(Cc1ccc(F)cc1)=N\O**

Energy above the relaxed shape: 1049.8 kJ/mol

atom Fx Fy Fz x y z
O1 -49.6 -288.2 363.7 -1.294 -1.412 -1.787
N2 -442.4 117.0 -86.1 -1.315 -2.113 -0.664
O3 402.4 174.3 -261.7 -2.492 -2.707 -0.094
C4 464.0 157.9 438.9 -0.222 -1.984 0.140
C5 17.3 -325.8 12.4 0.963 -1.042 -0.251
C6 431.0 -1075.2 2176.2 0.894 0.443 -0.315
C7 -149.5 -214.6 -578.4 0.820 1.096 1.146
C8 227.7 -532.0 1598.1 0.237 2.326 0.929
C9 -40.0 1034.4 -377.7 0.236 2.914 -0.159
F10 -24.7 -247.4 -113.2 0.165 4.406 0.109
C11 84.8 -713.5 432.8 0.402 2.476 -1.348
C12 -471.9 1554.3 -1511.8 0.598 0.945 -1.273
N13 -508.4 81.7 -522.4 0.103 -2.499 1.438
O14 333.5 -137.7 562.0 -1.012 -3.112 1.859
H15 -84.5 111.4 -127.1 1.792 -1.522 0.386
H16 164.5 -18.3 -148.2 0.920 -1.387 -1.252
H17 26.8 144.2 31.3 0.747 0.270 1.877
H18 -102.6 32.7 -414.2 0.293 2.709 2.216
H19 -60.8 400.4 -661.1 0.289 3.011 -2.104
H20 -30.1 -300.4 -507.5 0.530 0.738 -2.212
H21 -187.1 44.8 -306.5 -1.759 -3.285 1.350

**C=C[C@H](S/C=C\C#CC)c1ccc(OC)cc1**

Energy above the relaxed shape: 67.6 kJ/mol

atom Fx Fy Fz x y z
C1 67.5 232.9 344.2 -2.335 2.199 2.091
C2 8.6 -194.7 -292.0 -1.973 1.406 1.147
C3 75.9 -61.5 115.9 -0.586 0.886 0.933
S4 -11.5 -9.9 23.5 0.148 1.500 -0.630
C5 178.4 -36.3 -279.9 0.093 3.217 -0.326
C6 -141.4 -30.7 198.4 0.702 4.093 -1.194
C7 60.4 -29.5 -85.3 1.384 3.728 -2.350
C8 -7.1 -38.5 -34.3 1.994 3.415 -3.351
C9 55.1 115.5 55.0 2.698 2.960 -4.570
C10 -133.2 241.8 -179.3 -0.524 -0.668 0.905
C11 110.3 -248.1 129.5 -1.262 -1.344 -0.080
C12 -22.1 273.7 -76.3 -1.229 -2.768 -0.110
C13 42.2 -54.3 81.6 -0.443 -3.427 0.794
O14 46.1 -101.8 61.2 -0.450 -4.771 0.651
C15 145.3 52.7 -312.4 0.306 -5.551 1.614
C16 -13.3 36.7 -21.8 0.281 -2.744 1.769
C17 68.9 -210.6 120.1 0.246 -1.332 1.780
H18 -106.3 -49.4 -108.5 -1.575 2.548 2.871
H19 -11.6 -10.8 -14.0 -3.331 2.589 2.228
H20 46.9 14.9 48.3 -2.712 1.090 0.383
H21 -56.9 -25.2 -91.8 0.062 1.226 1.797
H22 -95.7 83.2 154.9 -0.437 3.497 0.511
H23 15.1 21.2 -11.8 0.575 5.135 -0.948
H24 19.4 23.4 8.1 2.014 2.899 -5.420
H25 -96.6 -106.3 -15.8 3.539 3.704 -4.750
H26 15.0 3.1 1.8 3.108 1.967 -4.408
H27 -88.6 83.5 -98.4 -1.770 -0.830 -0.828
H28 -20.5 -23.4 -5.5 -1.719 -3.299 -0.903
H29 -10.3 8.7 30.8 0.175 -6.580 1.285
H30 -105.8 -24.3 22.4 1.403 -5.292 1.520
H31 -68.9 14.1 204.3 -0.039 -5.352 2.565
H32 15.4 23.0 3.6 0.844 -3.312 2.493
H33 19.6 26.5 23.6 0.813 -0.817 2.528